Geometry, calculated (isolated molecules, Å, at the energy minimum):

26
C12H11NS2
H 2.6639 -2.0500 -3.0296
C -1.6440 1.8283 1.6898
H 0.8034 -0.7949 -0.3621
C -0.6587 1.1458 0.9680
C -0.3605 3.1170 -0.4080
N -1.9917 6.2169 -0.2927
H -0.0261 -3.4499 -0.9385
C -1.3555 3.7797 0.3166
H -2.7591 3.6476 1.9343
S 1.2566 -5.2975 -0.0681
C 0.3922 -1.0801 0.5996
C 2.0401 -3.0271 -1.2725
H 0.8428 -2.3233 -2.8573
H 0.2125 -5.4685 0.7526
H -2.1426 1.3262 2.5078
H 3.0377 -3.1346 -0.8627
H -0.7671 -0.5865 2.2705
C -1.9955 3.1307 1.3721
C 1.8384 -2.4319 -2.4473
H 0.1414 3.6302 -1.2151
C -0.3476 -0.2358 1.3343
C -0.0152 1.8185 -0.0795
C -1.7078 5.1276 -0.0191
H 0.7740 1.3301 -0.6330
S 0.8394 -2.6678 1.1668
C 0.9288 -3.5507 -0.4270
SMILES: C=C[C@@H](S)S/C=C/c1ccc(C#N)cc1

28
C12H11F3S2
C -1.5318 -0.2841 2.3010
H 3.7725 -2.9091 -0.5509
H 3.2890 0.7837 -4.8168
C 2.8898 -0.4696 -2.8551
C -2.1602 1.5676 0.3358
S 1.1161 -0.2450 -3.2164
C -3.0910 0.7873 3.9183
C -1.2190 0.5737 0.0586
C -0.5793 0.5558 -1.2583
H -3.5013 2.4246 1.7777
H 3.8490 -1.0695 -0.3762
H -0.2262 -1.1629 0.8656
C 3.6115 -1.9329 -0.9838
F -2.1938 1.0955 4.8668
H -1.3000 -1.0121 3.0656
C 0.4927 -0.1802 -1.5870
F -4.0630 1.7005 3.9854
H 0.9920 -0.8209 -0.8690
C 3.1482 -1.7968 -2.2257
H 3.2198 0.3371 -2.2038
F -3.6258 -0.3903 4.2698
C -2.4595 0.7241 2.5615
H 2.9088 -2.6621 -2.8328
C -2.7774 1.6489 1.5782
C -0.9235 -0.3607 1.0613
H -1.0152 1.2069 -2.0078
H -2.4071 2.2895 -0.4311
S 3.7845 -0.3990 -4.4307
SMILES: C=C[C@@H](S)S/C=C/c1ccc(C(F)(F)F)cc1

28
C12H11F3S2
C -0.4169 -1.4128 0.1331
C -1.2625 3.4289 -0.7849
H -1.2088 3.4139 -2.9766
F 0.2566 -5.7875 0.8542
S -3.0233 3.8583 -0.7198
H 2.8215 -1.3860 1.1112
C 0.3097 4.6783 -2.2435
C 1.4637 -3.0048 1.4247
H -1.7761 -3.0424 0.4356
C 0.8789 -0.9197 0.3229
C -0.7235 3.8477 -2.1103
H -1.1575 -0.8280 -0.3910
H 1.1276 2.3680 -0.7890
H 2.1930 -3.6232 1.9282
F -1.5143 -5.0206 1.8057
H 2.3995 0.5377 -0.1301
C 0.1642 -3.4692 1.2388
H 0.7961 5.1129 -1.3800
C 1.3247 0.4000 -0.1168
H -3.2630 3.2771 0.4629
C 0.6004 1.4728 -0.4820
C -0.7716 -2.6765 0.5886
C -0.1934 -4.8485 1.7010
H -0.7292 3.9237 0.0245
F 0.3416 -5.1259 2.8971
C 1.8121 -1.7466 0.9657
H 0.6872 4.9481 -3.2185
S -1.1366 1.6241 -0.5518
SMILES: C=C[C@@H](S)S/C=C\c1ccc(C(F)(F)F)cc1